Conformers, calculated (gas phase, atoms numbered as in the SMILES, hydrogens last, ±0.4 kJ/mol)

O=C(CBr)CCO:

| conformer | shape | ΔE (kJ/mol) |
| --- | --- | --- |
| 1 | O1-C2-C3-Br4 -107°; O1-C2-C5-C6 10°; C2-C5-C6-O7 -65°; C5-C6-O7-H14 66°; hydrogen bond O7-H···O1 2.17 Å | 0.0 |
| 2 | O1-C2-C3-Br4 -115°; O1-C2-C5-C6 -73°; C2-C5-C6-O7 -61°; C5-C6-O7-H14 175° | 6.0 |
| 3 | O1-C2-C3-Br4 -125°; O1-C2-C5-C6 -134°; C2-C5-C6-O7 50°; C5-C6-O7-H14 64° | 7.3 |
| 4 | O1-C2-C3-Br4 106°; O1-C2-C5-C6 -9°; C2-C5-C6-O7 177°; C5-C6-O7-H14 -179° | 10.3 |
| 5 | O1-C2-C3-Br4 107°; O1-C2-C5-C6 -15°; C2-C5-C6-O7 -177°; C5-C6-O7-H14 -75° | 13.9 |

NC[C@H](N)[C@H]1C[C@@]2(Cc3nnc(S)s3)C[C@H]2[C@@H](C(F)(F)F)S1:

| conformer | shape | ΔE (kJ/mol) |
| --- | --- | --- |
| 1 | H23-N1-C2-C3 -154°; N1-C2-C3-N4 178°; C2-C3-N4-H28 177°; C2-C3-C5-C6 64°; C6-C7-C8-C9 -58° | 0.0 |
| 2 | H23-N1-C2-C3 -158°; N1-C2-C3-N4 64°; C2-C3-N4-H28 74°; C2-C3-C5-C6 -170°; C6-C7-C8-C9 -62° | 1.8 |
| 3 | H23-N1-C2-C3 -91°; N1-C2-C3-N4 46°; C2-C3-N4-H28 -66°; C2-C3-C5-C6 65°; C6-C7-C8-C9 -60° | 7.8 |
| 4 | H23-N1-C2-C3 92°; N1-C2-C3-N4 -51°; C2-C3-N4-H28 175°; C2-C3-C5-C6 176°; C6-C7-C8-C9 60° | 11.2 |
| 5 | H23-N1-C2-C3 49°; N1-C2-C3-N4 -63°; C2-C3-N4-H28 -72°; C2-C3-C5-C6 58°; C6-C7-C8-C9 57° | 11.7 |

NC[C@H](N)[C@@H]1C[C@]2(Cc3nnc(S)s3)C[C@@H]2[C@H](C(F)(F)F)S1:

| conformer | shape | ΔE (kJ/mol) |
| --- | --- | --- |
| 1 | H23-N1-C2-C3 77°; N1-C2-C3-N4 65°; C2-C3-N4-H28 -168°; C2-C3-C5-C6 -57°; C6-C7-C8-C9 68° | 0.0 |
| 2 | H23-N1-C2-C3 -60°; N1-C2-C3-N4 67°; C2-C3-N4-H28 -171°; C2-C3-C5-C6 -51°; C6-C7-C8-C9 -58° | 2.1 |
| 3 | H23-N1-C2-C3 -73°; N1-C2-C3-N4 -64°; C2-C3-N4-H28 46°; C2-C3-C5-C6 57°; C6-C7-C8-C9 72° | 5.7 |
| 4 | H23-N1-C2-C3 -87°; N1-C2-C3-N4 175°; C2-C3-N4-H28 171°; C2-C3-C5-C6 -177°; C6-C7-C8-C9 62° | 6.6 |
| 5 | H23-N1-C2-C3 -166°; N1-C2-C3-N4 -172°; C2-C3-N4-H28 180°; C2-C3-C5-C6 -163°; C6-C7-C8-C9 -57° | 9.9 |

CSc1ccc(OC(C)=O)o1:

| conformer | shape | ΔE (kJ/mol) |
| --- | --- | --- |
| 1 | C1-S2-C3-C4 -109°; C5-C6-O7-C8 3°; C6-O7-C8-C9 -180° | 0.0 |
| 2 | C1-S2-C3-C4 -108°; C5-C6-O7-C8 5°; C6-O7-C8-C9 180° | 0.1 |
| 3 | C1-S2-C3-C4 -2°; C5-C6-O7-C8 0°; C6-O7-C8-C9 -180° | 7.0 |
| 4 | C1-S2-C3-C4 -1°; C5-C6-O7-C8 104°; C6-O7-C8-C9 176° | 8.6 |